Conformers of Cc1ccc([C@@H](C#N)C[SiH3])cc1 (computed, gas phase, atoms numbered as in the SMILES, hydrogens last, from a machine-learned potential, ±0.1 kcal/mol)

conformer: shape | ΔE (kcal/mol)
1: C4-C5-C6-C7 134°; C5-C6-C9-Si10 56° | 0.00
2: C4-C5-C6-C7 -36°; C5-C6-C9-Si10 175° | 0.55